Enthalpies of isomers, calculated (isolated molecules, 298.15 K, machine-learned potential, ±0.008 eV)

C5H10BNO2

isomer: relative enthalpy (eV)
C=C(/C=C/CN)B(O)O: 0.082
C=C(/C=C\CN)B(O)O: 0.000

C7H13NO2

CC(=O)O[C@H]1CC[C@@H](N)C1: 0.029
CC(=O)O[C@H]1CC[C@H](N)C1: 0.000